Deprotonation enthalpies (computed, gas phase, 298.15 K, machine-learned potential, ±0.7 kcal/mol)

NCc1c(OCc2ncc(C(=O)O)nn2)cccc1C(F)F

ion formed: atom, deprotonation enthalpy (kcal/mol)
- NCc1c(OCc2ncc(C(=O)[O-])nn2)cccc1C(F)F: O, 325.0
- [NH-]Cc1c(OCc2ncc(C(=O)O)nn2)cccc1C(F)F: N, 369.0

COC(=O)C1COC2CNCCC21

- COC(=O)[C-]1COC2CNCCC12: C, 364.4
- COC(=O)C1COC2C[N-]CCC21: N, 385.9